## Car of single atoms of C and F, C22F4, calculated

Start (Å):
C -4.20 0.03 0.01
C -3.06 -0.09 -0.06
C -1.78 0.03 -0.06
C -0.59 0.03 -0.07
C 0.76 0.04 -0.03
C 2.03 -0.01 0.05
C 3.19 0.02 -0.01
C 4.24 0.25 0.13
C 4.30 1.59 0.06
C 3.17 1.62 0.02
C 2.13 1.83 -0.00
C 1.52 2.97 0.00
C 0.48 3.42 -0.08
C -0.64 3.47 0.00
C -1.87 3.18 -0.05
C -2.33 2.03 -0.04
C -3.48 1.58 0.01
C -4.23 1.17 -0.02
F -1.32 -1.22 0.06
F -3.67 -1.23 0.02
F -3.11 -2.23 0.05
F -1.91 -2.26 -0.02
C 3.77 -1.33 -0.09
C 1.32 -1.31 0.05
C 2.04 -2.42 0.03
C 3.21 -2.32 -0.01

Relaxed: C22F2 and F2 (fluorine)
Energy released: 100.1 eV, ±2%